**Geometry and vibrations (calculated, gas phase, Å, at the energy minimum)**

COC(=O)CC(=O)OCOC(C)=O, C7H10O6:

23
C7H10O6
H -0.612 -1.593 2.676
C -0.981 2.103 1.198
O 0.505 -1.747 1.028
H 0.108 2.189 -2.671
C -0.955 2.001 -0.309
H -0.471 0.522 -2.451
C -0.574 0.808 1.851
O 0.198 1.457 -0.728
H 2.433 -2.839 -0.295
H 1.885 -2.265 -1.893
H 2.424 -1.117 -0.637
H 1.274 0.879 -2.332
C 1.903 -2.054 -0.830
C -0.759 -1.512 1.606
C 0.274 1.253 -2.146
O -1.834 2.368 -1.039
O 0.192 0.689 2.764
O -1.220 -0.225 1.256
H -0.298 2.880 1.532
O -0.501 -2.010 -0.974
C 0.502 -1.945 -0.318
H -1.995 2.360 1.495
H -1.500 -2.201 1.216

Vibrational wavenumbers, cm⁻¹: 31, 41, 48, 68, 72, 104, 108, 143, 160, 193, 234, 293, 346, 355, 412, 430, 504, 589, 608, 615, 670, 730, 802, 845, 860, 868, 977, 1010, 1061, 1065, 1073, 1101, 1184, 1187, 1188, 1218, 1230, 1277, 1322, 1329, 1342, 1408, 1454, 1457, 1478, 1482, 1486, 1498, 1498, 1506, 1807, 1820, 1833, 3065, 3068, 3095, 3124, 3140, 3156, 3157, 3178, 3181, 3199
Zero-point energy: 465.2 kJ/mol
Entropy at 298.15 K (vibrations below 60 cm^-1 counted as 60): 503.4 J/(mol K)
Rotational constants (GHz): 1.004, 0.712, 0.509

COC(=O)CC(=O)OCS, C5H8O4S:

18
C5H8O4S
H 0.278 1.494 -3.093
H -2.513 -0.900 2.015
H -1.664 -1.714 3.358
C 1.279 1.128 -2.886
C -0.394 -0.152 0.871
O 1.315 0.511 -1.593
O 0.693 2.483 -0.713
H 1.981 1.956 -2.928
H 1.558 0.350 -3.587
S -1.722 -3.091 1.449
H -2.066 -2.589 0.259
H 1.721 -0.171 0.766
C 0.959 1.317 -0.588
C -1.658 -1.507 2.294
O -0.452 -0.773 2.062
H 1.040 1.267 1.541
C 0.922 0.567 0.717
O -1.277 -0.176 0.056

Vibrational wavenumbers, cm⁻¹: 20, 50, 79, 88, 121, 154, 204, 268, 293, 302, 347, 407, 446, 589, 616, 695, 725, 787, 822, 876, 929, 970, 1009, 1069, 1085, 1183, 1186, 1204, 1223, 1304, 1320, 1356, 1391, 1456, 1469, 1482, 1497, 1507, 1796, 1814, 2715, 3069, 3090, 3111, 3150, 3153, 3184, 3185
Zero-point energy: 351.7 kJ/mol
Entropy at 298.15 K (vibrations below 60 cm^-1 counted as 60): 445.3 J/(mol K)
Rotational constants (GHz): 2.668, 0.505, 0.461

COC(=O)CC(=O)OCSC, C6H10O4S:

21
C6H10O4S
C 0.345 -2.376 2.848
S -1.525 2.745 -0.789
H -0.578 -2.196 -0.947
H -0.423 1.746 -2.672
O 1.157 0.302 -1.949
C 0.216 -0.263 -1.460
C 0.368 -1.344 0.758
H 0.845 3.149 -0.955
H -2.182 1.427 -2.609
H 1.189 -2.108 -1.044
H 0.462 2.009 0.365
O -1.051 0.185 -1.472
H 0.214 -3.380 3.233
O 0.258 -2.500 1.421
C 0.153 2.914 -0.151
H 0.126 3.740 0.556
O 0.521 -0.274 1.286
H -0.436 -1.716 3.215
C -1.265 1.493 -2.033
H 1.315 -1.976 3.131
C 0.292 -1.579 -0.732

Vibrational wavenumbers, cm⁻¹: 20, 49, 61, 78, 106, 144, 157, 172, 195, 221, 282, 330, 345, 385, 459, 592, 610, 682, 716, 778, 797, 852, 924, 930, 973, 991, 1014, 1041, 1055, 1170, 1186, 1217, 1238, 1285, 1306, 1357, 1371, 1385, 1457, 1465, 1475, 1480, 1498, 1500, 1508, 1794, 1812, 3054, 3069, 3092, 3095, 3150, 3150, 3153, 3159, 3167, 3185
Zero-point energy: 429.1 kJ/mol
Entropy at 298.15 K (vibrations below 60 cm^-1 counted as 60): 476.9 J/(mol K)
Rotational constants (GHz): 1.634, 0.521, 0.459